Computed conformers (isolated molecules, atoms numbered as in the SMILES, hydrogens last, ±0.004 eV):

C=C[C@H]1C[C@H](S(C)(=O)=O)C1

conformer,shape,relative energy (eV)
1,C1-C2-C3-C4 129°; C4-C5-S6-C7 -173°,0.000
2,C1-C2-C3-C4 12°; C4-C5-S6-C7 73°,0.012
3,C1-C2-C3-C4 130°; C4-C5-S6-C7 69°,0.019
4,C1-C2-C3-C4 7°; C4-C5-S6-C7 -172°,0.025
5,C1-C2-C3-C4 -52°; C4-C5-S6-C7 -51°,0.162

C=C[C@@H]1C[C@@H](S(C)(=O)=O)NCN1

conformer,shape,relative energy (eV)
1,C1-C2-C3-C4 -120°; C4-C5-S6-C7 -173°; C2 on C3 axial; S6 on C5 equatorial,0.000
2,C1-C2-C3-C4 -120°; C4-C5-S6-C7 59°; C2 on C3 axial; S6 on C5 equatorial,0.095
3,C1-C2-C3-C4 -14°; C4-C5-S6-C7 60°; C2 on C3 axial; S6 on C5 equatorial,0.095
4,C1-C2-C3-C4 132°; C4-C5-S6-C7 -173°,0.131
5,C1-C2-C3-C4 135°; C4-C5-S6-C7 79°; C2 on C3 axial; S6 on C5 equatorial,0.179

C=C[C@@H]1C[C@H](S(C)(=O)=O)NCN1

conformer,shape,relative energy (eV)
1,C1-C2-C3-C4 -1°; C4-C5-S6-C7 171°; C2 on C3 equatorial; S6 on C5 equatorial,0.000
2,C1-C2-C3-C4 135°; C4-C5-S6-C7 172°; C2 on C3 equatorial; S6 on C5 equatorial,0.003
3,C1-C2-C3-C4 -5°; C4-C5-S6-C7 -60°; C2 on C3 equatorial; S6 on C5 equatorial,0.029
4,C1-C2-C3-C4 -112°; C4-C5-S6-C7 172°; C2 on C3 equatorial; S6 on C5 equatorial,0.044
5,C1-C2-C3-C4 -112°; C4-C5-S6-C7 -60°; C2 on C3 equatorial; S6 on C5 equatorial,0.071

C=C[C@@H]1C[C@@H](SC)O[C@@H]1C(C)=O

conformer,shape,relative energy (eV)
1,C1-C2-C3-C4 14°; C4-C5-S6-C7 -179°; O8-C9-C10-C11 -5°,0.000
2,C1-C2-C3-C4 -7°; C4-C5-S6-C7 175°; O8-C9-C10-C11 -31°,0.013
3,C1-C2-C3-C4 -127°; C4-C5-S6-C7 176°; O8-C9-C10-C11 145°,0.032
4,C1-C2-C3-C4 4°; C4-C5-S6-C7 175°; O8-C9-C10-C11 146°,0.079
5,C1-C2-C3-C4 -127°; C4-C5-S6-C7 57°; O8-C9-C10-C11 145°,0.081

C=C[C@@H]1C[C@@H](SC)O[C@H]1C(C)=O

conformer,shape,relative energy (eV)
1,C1-C2-C3-C4 -10°; C4-C5-S6-C7 176°; O8-C9-C10-C11 21°,0.000
2,C1-C2-C3-C4 128°; C4-C5-S6-C7 176°; O8-C9-C10-C11 31°,0.032
3,C1-C2-C3-C4 -121°; C4-C5-S6-C7 168°; O8-C9-C10-C11 -177°,0.044
4,C1-C2-C3-C4 100°; C4-C5-S6-C7 -177°; O8-C9-C10-C11 -26°,0.046
5,C1-C2-C3-C4 -123°; C4-C5-S6-C7 -77°; O8-C9-C10-C11 30°,0.095

C=C[C@@H]1C[C@H](SC)O[C@@H]1C(C)=O

conformer,shape,relative energy (eV)
1,C1-C2-C3-C4 -134°; C4-C5-S6-C7 -179°; O8-C9-C10-C11 -17°,0.000
2,C1-C2-C3-C4 -127°; C4-C5-S6-C7 176°; O8-C9-C10-C11 54°,0.033
3,C1-C2-C3-C4 -8°; C4-C5-S6-C7 175°; O8-C9-C10-C11 -34°,0.033
4,C1-C2-C3-C4 -7°; C4-C5-S6-C7 176°; O8-C9-C10-C11 -21°,0.061
5,C1-C2-C3-C4 -128°; C4-C5-S6-C7 -62°; O8-C9-C10-C11 75°,0.080